Calculated conformers (gas phase, atoms numbered as in the SMILES, hydrogens last, ±0.4 kJ/mol)

**Cc1cncc([C@H](O)C[C@@]23CCC[C@@H]2CCCS3)n1**

{"conformer": "1", "shape": "C5-C6-C7-O8 7°; C6-C7-O8-H26 -177°; C6-C7-C9-C10 -160°; C7-C9-C10-C11 62°; C9 on C10 axial; C11 on C10 equatorial; C13 on C14 axial", "energy_above_the_lowest_kj_per_mol": 0.00}
{"conformer": "2", "shape": "C5-C6-C7-O8 8°; C6-C7-O8-H26 -176°; C6-C7-C9-C10 -161°; C7-C9-C10-C11 62°; C9 on C10 axial; C11 on C10 equatorial; C13 on C14 axial", "energy_above_the_lowest_kj_per_mol": 1.55}
{"conformer": "3", "shape": "C5-C6-C7-O8 -127°; C6-C7-O8-H26 -47°; C6-C7-C9-C10 -60°; C7-C9-C10-C11 76°; C9 on C10 axial; C11 on C10 equatorial; C13 on C14 axial", "energy_above_the_lowest_kj_per_mol": 5.36}
{"conformer": "4", "shape": "C5-C6-C7-O8 -167°; C6-C7-O8-H26 -10°; C6-C7-C9-C10 60°; C7-C9-C10-C11 54°; C9 on C10 axial; C11 on C10 equatorial; C13 on C14 axial; hydrogen bond O8-H···N19 1.99 Å", "energy_above_the_lowest_kj_per_mol": 8.64}
{"conformer": "5", "shape": "C5-C6-C7-O8 -165°; C6-C7-O8-H26 -15°; C6-C7-C9-C10 -179°; C7-C9-C10-C11 -79°; C9 on C10 axial; C11 on C10 equatorial; C13 on C14 axial; hydrogen bond O8-H···N19 1.98 Å", "energy_above_the_lowest_kj_per_mol": 12.35}

**Cc1cncc(CCO)c1**

{"conformer": "1", "shape": "C5-C6-C7-C8 -94°; C6-C7-C8-O9 64°; C7-C8-O9-H20 -60°", "energy_above_the_lowest_kj_per_mol": 0.00}
{"conformer": "2", "shape": "C5-C6-C7-C8 -87°; C6-C7-C8-O9 -180°; C7-C8-O9-H20 -179°", "energy_above_the_lowest_kj_per_mol": 3.68}

**Cc1cncc(COCN(C)c2nnc(OC[N+](=O)[O-])[nH]2)c1**

{"conformer": "1", "shape": "C5-C6-C7-O8 44°; C6-C7-O8-C9 79°; C7-O8-C9-N10 -83°; O8-C9-N10-C11 -61°; C9-N10-C12-N13 8°", "energy_above_the_lowest_kj_per_mol": 0.00}
{"conformer": "2", "shape": "C5-C6-C7-O8 -116°; C6-C7-O8-C9 61°; C7-O8-C9-N10 63°; O8-C9-N10-C11 -151°; C9-N10-C12-N13 147°; hydrogen bond N21-H···O8 2.20 Å", "energy_above_the_lowest_kj_per_mol": 2.61}
{"conformer": "3", "shape": "C5-C6-C7-O8 -125°; C6-C7-O8-C9 94°; C7-O8-C9-N10 -65°; O8-C9-N10-C11 -61°; C9-N10-C12-N13 19°", "energy_above_the_lowest_kj_per_mol": 5.43}
{"conformer": "4", "shape": "C5-C6-C7-O8 67°; C6-C7-O8-C9 73°; C7-O8-C9-N10 84°; O8-C9-N10-C11 56°; C9-N10-C12-N13 -11°", "energy_above_the_lowest_kj_per_mol": 11.68}
{"conformer": "5", "shape": "C5-C6-C7-O8 -162°; C6-C7-O8-C9 -171°; C7-O8-C9-N10 -72°; O8-C9-N10-C11 -55°; C9-N10-C12-N13 18°", "energy_above_the_lowest_kj_per_mol": 17.05}

**Cc1cncc(Cl)c1/N=N/[C@H]1[C@H]2NCC[C@H]2CNC[C@H]1O**

{"conformer": "1", "shape": "C6-C8-N9-N10 -130°; N9-N10-C11-C12 -19°; C19-C20-O21-H41 93°; hydrogen bond O21-H···N13 1.80 Å", "energy_above_the_lowest_kj_per_mol": 0.00}
{"conformer": "2", "shape": "C6-C8-N9-N10 65°; N9-N10-C11-C12 109°; C19-C20-O21-H41 116°; hydrogen bond O21-H···N13 1.84 Å", "energy_above_the_lowest_kj_per_mol": 4.38}
{"conformer": "3", "shape": "C6-C8-N9-N10 -130°; N9-N10-C11-C12 -19°; C19-C20-O21-H41 97°; hydrogen bond O21-H···N13 1.79 Å", "energy_above_the_lowest_kj_per_mol": 4.64}
{"conformer": "4", "shape": "C6-C8-N9-N10 -126°; N9-N10-C11-C12 122°; C19-C20-O21-H41 110°; hydrogen bond O21-H···N13 1.85 Å", "energy_above_the_lowest_kj_per_mol": 14.34}